Tautomeric equilibria, computed (isolated molecules, 298.15 K, ±0.3 to 0.6 kcal/mol)

tautomer A,tautomer B,ΔH (A to B) (kcal/mol),ΔG (A to B) (kcal/mol),B at equilibrium (%)
C=C(C)CC(=CO)C1CC1,C=C(C)CC(C=O)C1CC1,-5.4,-6.0,>99
C=C(C)CC(=CO)OC(F)(F)F,C=C(C)CC(C=O)OC(F)(F)F,-6.6,-7.3,>99
C=C(C)CC(=CO)c1ccc(C)cc1,C=C(C)CC(C=O)c1ccc(C)cc1,-4.8,-5.5,>99
C=CC(C)=CO,C=CC(C)C=O,-2.6,-3.1,>99
C=CC(=CO)CC#N,C=CC(C=O)CC#N,-2.9,-4.1,>99
C=CC(=CO)CCO,C=CC(C=O)CCO,-0.2,-1.0,85
C=CCC(C)=CO,C=CCC(C)C=O,-7.1,-7.6,>99
C=CCC(=CO)C(=C)C,C=CCC(C=O)C(=C)C,-4.3,-5.2,>99
C=CCC(=CO)CCCl,C=CCC(C=O)CCCl,-7.2,-7.5,>99
C=CCC(=CO)Cc1ccco1,C=CCC(C=O)Cc1ccco1,-7.0,-7.3,>99
C=CCCC(=CO)CC,C=CCCC(C=O)CC,-8.0,-7.7,>99
CC#CC(C)=CO,CC#CC(C)C=O,-0.9,-1.3,91